**Electron affinities of radicals, computed (isolated molecules, 298.15 K, machine-learned potential, ±3 kJ/mol)**

radical,anion,electron affinity (kJ/mol)
CC(=O)COC(=O)[C](N)c1ccccc1,CC(=O)COC(=O)[C-](N)c1ccccc1,172
CC(=O)COC(=O)C([NH])c1ccccc1,CC(=O)COC(=O)C([NH-])c1ccccc1,176
[CH2]C(=O)NC(N)C(=O)OCBr,[CH2-]C(=O)NC(N)C(=O)OCBr,193
CC(=O)N[C](N)C(=O)OCBr,CC(=O)N[C-](N)C(=O)OCBr,194
CC(=O)[CH]OC(=O)C(N)c1ccccc1,CC(=O)[CH-]OC(=O)C(N)c1ccccc1,211
[CH2]C(=O)COC(=O)C(N)c1ccccc1,[CH2-]C(=O)COC(=O)C(N)c1ccccc1,232
CC(=O)[N]C(N)C(=O)OCBr,CC(=O)[N-]C(N)C(=O)OCBr,328